Tautomeric equilibria, computed (gas phase, 298.15 K, machine-learned potential, ±0.04 eV):

tautomer A: tautomer B; ΔH (A to B) (eV); ΔG (A to B) (eV); B at equilibrium (%)
- O=C(CC(NO)S(=O)(=O)c1nnno1)c1ccccn1: O=S(=O)(c1nnno1)C(C=C(O)c1ccccn1)NO; 0.330; 0.310; <1